## Computed conformers (isolated molecules, atoms numbered as in the SMILES, hydrogens last, ±0.1 kcal/mol)

### C=C(C)[C@@H]1NC(=O)[C@@H]1c1ccc(OC)cc1

| conformer | shape | relative energy (kcal/mol) |
| --- | --- | --- |
| 1 | C1-C2-C4-N5 3°; C6-C8-C9-C10 155°; C11-C12-O13-C14 -179° | 0.00 |
| 2 | C1-C2-C4-N5 0°; C6-C8-C9-C10 -33°; C11-C12-O13-C14 179° | 0.09 |
| 3 | C1-C2-C4-N5 -142°; C6-C8-C9-C10 -167°; C11-C12-O13-C14 179° | 0.54 |
| 4 | C1-C2-C4-N5 -143°; C6-C8-C9-C10 14°; C11-C12-O13-C14 179° | 0.80 |

### C=C(C)[C@@H]1NC(=O)[C@H]1c1ccc(OC)cc1

| conformer | shape | relative energy (kcal/mol) |
| --- | --- | --- |
| 1 | C1-C2-C4-N5 0°; C6-C8-C9-C10 141°; C11-C12-O13-C14 180° | 0.00 |
| 2 | C1-C2-C4-N5 -138°; C6-C8-C9-C10 155°; C11-C12-O13-C14 180° | 0.08 |
| 3 | C1-C2-C4-N5 -139°; C6-C8-C9-C10 149°; C11-C12-O13-C14 0° | 0.41 |

### C=C(C)[C@@H]1NC(=O)[C@@H]1c1ccccc1

| conformer | shape | relative energy (kcal/mol) |
| --- | --- | --- |
| 1 | C1-C2-C4-N5 1°; C6-C8-C9-C10 -30° | 0.00 |
| 2 | C1-C2-C4-N5 -142°; C6-C8-C9-C10 15° | 0.56 |

### C=C(C)[C@@H]1NC(=O)[C@H]1c1ccccc1

| conformer | shape | relative energy (kcal/mol) |
| --- | --- | --- |
| 1 | C1-C2-C4-N5 3°; C6-C8-C9-C10 -154° | 0.00 |
| 2 | C1-C2-C4-N5 1°; C6-C8-C9-C10 140° | 0.22 |
| 3 | C1-C2-C4-N5 -137°; C6-C8-C9-C10 153° | 0.33 |
| 4 | C1-C2-C4-N5 128°; C6-C8-C9-C10 141° | 1.65 |